Calculated conformers (isolated molecules, atoms numbered as in the SMILES, hydrogens last, machine-learned potential, ±0.1 kcal/mol)

C=C/C=C(/C#CC)C(=O)c1ccc(F)cc1:

conformer: shape | energy above the lowest (kcal/mol)
- 1: C1-C2-C3-C4 -179°; C3-C4-C8-O9 -47°; C4-C8-C10-C11 164° | 0.00
- 2: C1-C2-C3-C4 179°; C3-C4-C8-O9 46°; C4-C8-C10-C11 21° | 0.04
- 3: C1-C2-C3-C4 37°; C3-C4-C8-O9 -107°; C4-C8-C10-C11 -174° | 4.07

C=C/C=C(\C#N)C(=O)C(C)(C)C:

- 1: C1-C2-C3-C4 180°; C3-C4-C7-O8 -1°; C4-C7-C9-C10 -60° | 0.00
- 2: C1-C2-C3-C4 -179°; C3-C4-C7-O8 30°; C4-C7-C9-C10 -12° | 3.46
- 3: C1-C2-C3-C4 15°; C3-C4-C7-O8 -5°; C4-C7-C9-C10 -58° | 4.01

C=C/C=C(\C#N)C(=O)CC=C:

- 1: C1-C2-C3-C4 180°; C3-C4-C7-O8 2°; C4-C7-C9-C10 82°; C7-C9-C10-C11 -113° | 0.00
- 2: C1-C2-C3-C4 -180°; C3-C4-C7-O8 2°; C4-C7-C9-C10 176°; C7-C9-C10-C11 -128° | 0.29
- 3: C1-C2-C3-C4 -180°; C3-C4-C7-O8 -4°; C4-C7-C9-C10 -71°; C7-C9-C10-C11 -105° | 0.60
- 4: C1-C2-C3-C4 178°; C3-C4-C7-O8 175°; C4-C7-C9-C10 78°; C7-C9-C10-C11 9° | 2.99

C=C/C=C(\C#N)C(=O)Cc1ccccc1:

- 1: C1-C2-C3-C4 -179°; C3-C4-C7-O8 6°; C4-C7-C9-C10 79°; C7-C9-C10-C11 -113° | 0.00
- 2: C1-C2-C3-C4 179°; C3-C4-C7-O8 -8°; C4-C7-C9-C10 -75°; C7-C9-C10-C11 118° | 0.03
- 3: C1-C2-C3-C4 -180°; C3-C4-C7-O8 0°; C4-C7-C9-C10 -180°; C7-C9-C10-C11 -89° | 1.41
- 4: C1-C2-C3-C4 -178°; C3-C4-C7-O8 -176°; C4-C7-C9-C10 -72°; C7-C9-C10-C11 -47° | 2.28
- 5: C1-C2-C3-C4 -179°; C3-C4-C7-O8 -176°; C4-C7-C9-C10 -75°; C7-C9-C10-C11 -50° | 2.29